Calculated enthalpies of homolysis (isolated molecules, 298.15 K, some bonds left out, ±2 kJ/mol)

**CSc1cc(C)nc(Cc2ccccc2)c1**

| bond | radicals formed | enthalpy of homolysis (kJ/mol) |
| --- | --- | --- |
| C-S | methyl radical, [CH3] + Cc1cc([S])cc(Cc2ccccc2)n1 | 297 |
| C-S | C[S] + Cc1c[c]cc(Cc2ccccc2)n1 | 363 |
| C-C | CSc1c[c]nc(Cc2ccccc2)c1 + methyl radical, [CH3] | 417 |
| C-C | CSc1c[c]nc(C)c1 + benzyl radical, [CH2]c1ccccc1 | 363 |
| C-C | [CH2]c1cc(SC)cc(C)n1 + phenyl radical, [c]1ccccc1 | 386 |
| C-H | [CH2]Sc1cc(C)nc(Cc2ccccc2)c1 + hydrogen atom, [H] | 396 |
| C-H | CSc1[c]c(C)nc(Cc2ccccc2)c1 + hydrogen atom, [H] | 471 |
| C-H | [CH2]c1cc(SC)cc(Cc2ccccc2)n1 + hydrogen atom, [H] | 380 |
| C-H | CSc1cc(C)nc([CH]c2ccccc2)c1 + hydrogen atom, [H] | 344 |
| C-H | CSc1cc(C)nc(Cc2[c]cccc2)c1 + hydrogen atom, [H] | 469 |
| C-H | CSc1cc(C)nc(Cc2c[c]ccc2)c1 + hydrogen atom, [H] | 470 |
| C-H | CSc1cc(C)nc(Cc2cc[c]cc2)c1 + hydrogen atom, [H] | 472 |
| C-H | CSc1[c]c(Cc2ccccc2)nc(C)c1 + hydrogen atom, [H] | 471 |

**CSc1cc(C2CC2)cc(C(C)C)n1**

| bond | radicals formed | enthalpy of homolysis (kJ/mol) |
| --- | --- | --- |
| C-S | methyl radical, [CH3] + CC(C)c1cc(C2CC2)cc([S])n1 | 308 |
| C-S | C[S] + CC(C)c1cc(C2CC2)c[c]n1 | 353 |
| C-C | CSc1c[c]cc(C(C)C)n1 + [CH]1CC1 | 473 |
| C-C | CSc1cc(C2CC2)c[c]n1 + isopropyl radical, C[CH]C | 413 |
| C-H | [CH2]Sc1cc(C2CC2)cc(C(C)C)n1 + hydrogen atom, [H] | 395 |
| C-H | CSc1[c]c(C2CC2)cc(C(C)C)n1 + hydrogen atom, [H] | 477 |
| C-H | CSc1cc([C]2CC2)cc(C(C)C)n1 + hydrogen atom, [H] | 415 |
| C-H | CSc1cc(C2[CH]C2)cc(C(C)C)n1 + hydrogen atom, [H] | 454 |
| C-H | CSc1cc(C2CC2)[c]c(C(C)C)n1 + hydrogen atom, [H] | 473 |
| C-H | CSc1cc(C2CC2)cc([C](C)C)n1 + hydrogen atom, [H] | 362 |
| C-H | [CH2]C(C)c1cc(C2CC2)cc(SC)n1 + hydrogen atom, [H] | 429 |

**CSc1cc(C=O)nc(C(C)=O)c1**

| bond | radicals formed | enthalpy of homolysis (kJ/mol) |
| --- | --- | --- |
| C-S | methyl radical, [CH3] + CC(=O)c1cc([S])cc(C=O)n1 | 308 |
| C-S | C[S] + CC(=O)c1c[c]cc(C=O)n1 | 367 |
| C-C | CSc1c[c]nc(C(C)=O)c1 + formyl radical, [CH]=O | 394 |
| C-C | CSc1c[c]nc(C=O)c1 + acetyl radical, C[C]=O | 395 |
| C-C | CSc1cc([C]=O)nc(C=O)c1 + methyl radical, [CH3] | 372 |
| C-H | [CH2]Sc1cc(C=O)nc(C(C)=O)c1 + hydrogen atom, [H] | 400 |
| C-H | CSc1[c]c(C=O)nc(C(C)=O)c1 + hydrogen atom, [H] | 481 |
| C-H | CSc1cc([C]=O)nc(C(C)=O)c1 + hydrogen atom, [H] | 390 |
| C-H | [CH2]C(=O)c1cc(SC)cc(C=O)n1 + hydrogen atom, [H] | 400 |
| C-H | CSc1[c]c(C(C)=O)nc(C=O)c1 + hydrogen atom, [H] | 480 |

**CSc1cc(CN)nc(C2CC2)c1**

| bond | radicals formed | enthalpy of homolysis (kJ/mol) |
| --- | --- | --- |
| C-S | methyl radical, [CH3] + NCc1cc([S])cc(C2CC2)n1 | 298 |
| C-S | C[S] + NCc1c[c]cc(C2CC2)n1 | 364 |
| C-C | CSc1c[c]nc(C2CC2)c1 + [CH2]N | 385 |
| C-N | [CH2]c1cc(SC)cc(C2CC2)n1 + amino radical, [NH2] | 315 |
| C-C | CSc1c[c]nc(CN)c1 + [CH]1CC1 | 463 |
| C-H | [CH2]Sc1cc(CN)nc(C2CC2)c1 + hydrogen atom, [H] | 397 |
| C-H | CSc1[c]c(CN)nc(C2CC2)c1 + hydrogen atom, [H] | 473 |
| C-H | CSc1cc([CH]N)nc(C2CC2)c1 + hydrogen atom, [H] | 323 |
| N-H | CSc1cc(C[NH])nc(C2CC2)c1 + hydrogen atom, [H] | 418 |
| C-H | CSc1cc(CN)nc([C]2CC2)c1 + hydrogen atom, [H] | 425 |
| C-H | CSc1cc(CN)nc(C2[CH]C2)c1 + hydrogen atom, [H] | 463 |
| C-H | CSc1[c]c(C2CC2)nc(CN)c1 + hydrogen atom, [H] | 472 |

**CSc1cc(Cc2ccccc2)cc([N+](=O)[O-])n1**

| bond | radicals formed | enthalpy of homolysis (kJ/mol) |
| --- | --- | --- |
| C-S | methyl radical, [CH3] + O=[N+]([O-])c1cc(Cc2ccccc2)cc([S])n1 | 318 |
| C-S | C[S] + O=[N+]([O-])c1cc(Cc2ccccc2)c[c]n1 | 363 |
| C-C | CSc1c[c]cc([N+](=O)[O-])n1 + benzyl radical, [CH2]c1ccccc1 | 386 |
| C-C | [CH2]c1cc(SC)nc([N+](=O)[O-])c1 + phenyl radical, [c]1ccccc1 | 386 |
| C-H | [CH2]Sc1cc(Cc2ccccc2)cc([N+](=O)[O-])n1 + hydrogen atom, [H] | 399 |
| C-H | CSc1[c]c(Cc2ccccc2)cc([N+](=O)[O-])n1 + hydrogen atom, [H] | 479 |
| C-H | CSc1cc([CH]c2ccccc2)cc([N+](=O)[O-])n1 + hydrogen atom, [H] | 350 |
| C-H | CSc1cc(Cc2[c]cccc2)cc([N+](=O)[O-])n1 + hydrogen atom, [H] | 472 |
| C-H | CSc1cc(Cc2c[c]ccc2)cc([N+](=O)[O-])n1 + hydrogen atom, [H] | 472 |
| C-H | CSc1cc(Cc2cc[c]cc2)cc([N+](=O)[O-])n1 + hydrogen atom, [H] | 473 |
| C-H | CSc1cc(Cc2ccccc2)[c]c([N+](=O)[O-])n1 + hydrogen atom, [H] | 486 |
| C-N | CSc1cc(Cc2ccccc2)c[c]n1 + O=[N+][O-] | 284 |

**CSc1cc(Cl)nc(SC)c1**

| bond | radicals formed | enthalpy of homolysis (kJ/mol) |
| --- | --- | --- |
| C-S | methyl radical, [CH3] + CSc1cc([S])cc(Cl)n1 | 303 |
| C-S | C[S] + CSc1c[c]cc(Cl)n1 | 366 |
| C-Cl | CSc1c[c]nc(SC)c1 + chlorine atom, [Cl] | 391 |
| C-S | CSc1c[c]nc(Cl)c1 + C[S] | 358 |
| C-S | CSc1cc([S])nc(Cl)c1 + methyl radical, [CH3] | 312 |
| C-H | [CH2]Sc1cc(Cl)nc(SC)c1 + hydrogen atom, [H] | 398 |
| C-H | CSc1[c]c(Cl)nc(SC)c1 + hydrogen atom, [H] | 481 |
| C-H | [CH2]Sc1cc(SC)cc(Cl)n1 + hydrogen atom, [H] | 397 |
| C-H | CSc1[c]c(SC)nc(Cl)c1 + hydrogen atom, [H] | 477 |

**CSc1cc(OC(C)=O)nc(C2CC2)c1**

| bond | radicals formed | enthalpy of homolysis (kJ/mol) |
| --- | --- | --- |
| C-S | methyl radical, [CH3] + CC(=O)Oc1cc([S])cc(C2CC2)n1 | 300 |
| C-S | C[S] + CC(=O)Oc1c[c]cc(C2CC2)n1 | 366 |
| C-O | CSc1c[c]nc(C2CC2)c1 + CC([O])=O | 411 |
| C-O | CSc1cc([O])nc(C2CC2)c1 + acetyl radical, C[C]=O | 333 |
| C-C | CSc1cc(O[C]=O)nc(C2CC2)c1 + methyl radical, [CH3] | 397 |
| C-C | CSc1c[c]nc(OC(C)=O)c1 + [CH]1CC1 | 470 |
| C-H | [CH2]Sc1cc(OC(C)=O)nc(C2CC2)c1 + hydrogen atom, [H] | 397 |
| C-H | CSc1[c]c(OC(C)=O)nc(C2CC2)c1 + hydrogen atom, [H] | 480 |
| C-H | [CH2]C(=O)Oc1cc(SC)cc(C2CC2)n1 + hydrogen atom, [H] | 413 |
| C-H | CSc1cc(OC(C)=O)nc([C]2CC2)c1 + hydrogen atom, [H] | 425 |
| C-H | CSc1cc(OC(C)=O)nc(C2[CH]C2)c1 + hydrogen atom, [H] | 456 |
| C-H | CSc1[c]c(C2CC2)nc(OC(C)=O)c1 + hydrogen atom, [H] | 476 |

**CSc1cc(S)cc(Cc2ccccc2)n1**

| bond | radicals formed | enthalpy of homolysis (kJ/mol) |
| --- | --- | --- |
| C-S | methyl radical, [CH3] + [S]c1cc(S)cc(Cc2ccccc2)n1 | 309 |
| C-S | C[S] + Sc1c[c]nc(Cc2ccccc2)c1 | 354 |
| C-S | CSc1c[c]cc(Cc2ccccc2)n1 + sulfanyl radical, [SH] | 368 |
| C-C | CSc1cc(S)c[c]n1 + benzyl radical, [CH2]c1ccccc1 | 369 |
| C-C | [CH2]c1cc(S)cc(SC)n1 + phenyl radical, [c]1ccccc1 | 385 |
| C-H | [CH2]Sc1cc(S)cc(Cc2ccccc2)n1 + hydrogen atom, [H] | 396 |
| C-H | CSc1[c]c(S)cc(Cc2ccccc2)n1 + hydrogen atom, [H] | 477 |
| S-H | CSc1cc([S])cc(Cc2ccccc2)n1 + hydrogen atom, [H] | 352 |
| C-H | CSc1cc(S)[c]c(Cc2ccccc2)n1 + hydrogen atom, [H] | 479 |
| C-H | CSc1cc(S)cc([CH]c2ccccc2)n1 + hydrogen atom, [H] | 342 |
| C-H | CSc1cc(S)cc(Cc2[c]cccc2)n1 + hydrogen atom, [H] | 471 |
| C-H | CSc1cc(S)cc(Cc2c[c]ccc2)n1 + hydrogen atom, [H] | 471 |
| C-H | CSc1cc(S)cc(Cc2cc[c]cc2)n1 + hydrogen atom, [H] | 472 |